Bonds broken and formed, calculated (gas phase, 298.15 K, bond dissociation enthalpies in kcal/mol, from a machine-learned potential, ±0.5 kcal/mol)

CON1CCC(C2CC2)CC1 + CCl → CC1CC1 + CON1CCC(Cl)CC1: ΔH -2.0 kcal/mol
  broken: C-C in CON1CCC(C2CC2)CC1 98.7, C-Cl in CCl 83.6
  formed: C-C in CC1CC1 98.5, C-Cl in CON1CCC(Cl)CC1 85.8

CON1CCC(CO)CC1 + [H][H] → CO + CON1CCCCC1: ΔH -5.0 kcal/mol
  broken: C-C in CON1CCC(CO)CC1 86.3, H-H in [H][H] 104.1
  formed: C-H in CO 96.0, C-H in CON1CCCCC1 99.4